**Calculated reaction energies (isolated molecules, 298.15 K, ±0.8 kcal/mol)**

reaction: type, reaction enthalpy (kcal/mol)
C=CC(OCC=CN(C)C)c1ccc(N)c(Cl)c1 + hydrogen chloride (Cl) -> C=CC(OCC=CN(C)C)c1ccc(N)cc1 + chlorine (ClCl): reverse of the chlorination of the aromatic ring, 31.1
CN(C)C=CCOC(c1ccc(N)cc1)C(Br)CBr -> C=CC(OCC=CN(C)C)c1ccc(N)cc1 + bromine (BrBr): reverse of the addition of bromine to the C=C bond, 29.0
C=C(C)C(OCC=CN)C(C)Cl -> C=CC(OCC=CN)C(=C)C + hydrogen chloride (Cl): reverse of the addition of hydrogen chloride to the C=C bond, 18.3
C=CC(OCC=CN)C(C)=O + acetic acid (CC(=O)O) -> C=CC(OCC=CNC(C)=O)C(C)=O + water (O): reverse of the hydrolysis of the C(=O)-N bond, -6.7
C=CC(OCC=CNC(C)=O)C(C)(O)O -> C=CC(OCC=CNC(C)=O)C(C)=O + water (O): reverse of the hydration of the carbonyl group, 4.0
C=CC(OCC=CNC(C)=O)c1sccc1[N+](=O)[O-] + water (O) -> C=CC(OCC=CNC(C)=O)c1cccs1 + nitric acid (O[N+](=O)[O-]): reverse of the nitration of the aromatic ring with nitric acid, 27.5
C=CC(OC)c1cccs1 + CC=CNC(C)=O -> C=CC(OCC=CNC(C)=O)c1cccs1 + methane (C): reverse of the exchange of groups with methane, -9.0
C=CC(OC)c1ccc(N)cc1 + CC=CO -> C=CC(OCC=CO)c1ccc(N)cc1 + methane (C): reverse of the exchange of groups with methane, -8.1
C=CC(OC(Cl)C=CO)c1ccc(N)cc1 + hydrogen chloride (Cl) -> C=CC(OCC=CO)c1ccc(N)cc1 + chlorine (ClCl): reverse of the chlorination of a saturated carbon, 31.4
C=CC(OCCCO)c1cccs1 -> C=CC(OCC=CO)c1cccs1 + hydrogen ([H][H]): reverse of the hydrogenation of the C=C bond, 25.4
C=CC(OCCC(O)O)c1cccs1 -> C=CC(OCC=CO)c1cccs1 + water (O): reverse of the addition of water to the C=C bond, 14.4
C=CC(OC)c1ccncc1 + CC=CO -> C=CC(OCC=CO)c1ccncc1 + methane (C): reverse of the exchange of groups with methane, -7.8
C=CC(OC(Cl)C=CO)c1ccncc1 + hydrogen chloride (Cl) -> C=CC(OCC=CO)c1ccncc1 + chlorine (ClCl): reverse of the chlorination of a saturated carbon, 33.4
C=CC(OCCC(Br)OC(F)(F)F)C(F)(F)F -> C=CC(OCC=COC(F)(F)F)C(F)(F)F + hydrogen bromide (Br): reverse of the addition of hydrogen bromide to the C=C bond, 16.8
C=CC(OC(Cl)C=COC(F)(F)F)C(F)(F)F + hydrogen chloride (Cl) -> C=CC(OCC=COC(F)(F)F)C(F)(F)F + chlorine (ClCl): reverse of the chlorination of a saturated carbon, 30.7